## Computed effects of one substituent (isolated molecules, 298.15 K, ±2 kJ/mol)

### Bond dissociation enthalpy

substituent	molecule	product	bond dissociation enthalpy (kJ/mol)
acetamido	CC(=O)Nc1ccc(C(F)(F)F)s1	CC(=O)Nc1[c]cc(C(F)(F)F)s1 + [H]	489
methylthio	CSc1ccc(C(F)(F)F)s1	CSc1[c]cc(C(F)(F)F)s1 + [H]	488
chloro	FC(F)(F)c1ccc(Cl)s1	FC(F)(F)c1c[c]c(Cl)s1 + [H]	493
ethyl	CCc1ccc(C(F)(F)F)s1	CCc1[c]cc(C(F)(F)F)s1 + [H]	485
benzyl	FC(F)(F)c1ccc(Cc2ccccc2)s1	FC(F)(F)c1c[c]c(Cc2ccccc2)s1 + [H]	486
amino	Nc1ccc(C(F)(F)F)s1	Nc1[c]cc(C(F)(F)F)s1 + [H]	489
tert-butyl	CC(C)(C)c1ccc(C(F)(F)F)s1	CC(C)(C)c1[c]cc(C(F)(F)F)s1 + [H]	483
dimethylamino	CN(C)c1ccc(C(F)(F)F)s1	CN(C)c1[c]cc(C(F)(F)F)s1 + [H]	487
hydroxymethyl	OCc1ccc(C(F)(F)F)s1	OCc1[c]cc(C(F)(F)F)s1 + [H]	486
trifluoromethyl	FC(F)(F)c1ccc(C(F)(F)F)s1	FC(F)(F)c1[c]cc(C(F)(F)F)s1 + [H]	493
nitro	O=[N+]([O-])c1ccc(C(F)(F)F)s1	O=[N+]([O-])c1[c]cc(C(F)(F)F)s1 + [H]	498
isopropyl	CC(C)c1ccc(C(F)(F)F)s1	CC(C)c1[c]cc(C(F)(F)F)s1 + [H]	485
cyclopropyl	FC(F)(F)c1ccc(C2CC2)s1	FC(F)(F)c1c[c]c(C2CC2)s1 + [H]	485
cyano	N#Cc1ccc(C(F)(F)F)s1	N#Cc1[c]cc(C(F)(F)F)s1 + [H]	493
methyl	Cc1ccc(C(F)(F)F)s1	Cc1[c]cc(C(F)(F)F)s1 + [H]	485
ethynyl	C#Cc1ccc(C(F)(F)F)s1	C#Cc1[c]cc(C(F)(F)F)s1 + [H]	491
fluoro	Fc1ccc(C(F)(F)F)s1	Fc1[c]cc(C(F)(F)F)s1 + [H]	496
formyl	O=Cc1ccc(C(F)(F)F)s1	O=Cc1[c]cc(C(F)(F)F)s1 + [H]	488
methoxycarbonyl	COC(=O)c1ccc(C(F)(F)F)s1	COC(=O)c1[c]cc(C(F)(F)F)s1 + [H]	492
hydroxy	Oc1ccc(C(F)(F)F)s1	Oc1[c]cc(C(F)(F)F)s1 + [H]	490
aminomethyl	NCc1ccc(C(F)(F)F)s1	NCc1[c]cc(C(F)(F)F)s1 + [H]	483
methoxy	COc1ccc(C(F)(F)F)s1	COc1[c]cc(C(F)(F)F)s1 + [H]	489
carbamoyl	NC(=O)c1ccc(C(F)(F)F)s1	NC(=O)c1[c]cc(C(F)(F)F)s1 + [H]	482
bromo	FC(F)(F)c1ccc(Br)s1	FC(F)(F)c1c[c]c(Br)s1 + [H]	492
mercapto	FC(F)(F)c1ccc(S)s1	FC(F)(F)c1c[c]c(S)s1 + [H]	490
H	FC(F)(F)c1cccs1 (2-trifluoromethylthiophene)	FC(F)(F)c1c[c]cs1 + [H]	486
acetoxy	CC(=O)Oc1ccc(C(F)(F)F)s1	CC(=O)Oc1[c]cc(C(F)(F)F)s1 + [H]	489
vinyl	C=Cc1ccc(C(F)(F)F)s1	C=Cc1[c]cc(C(F)(F)F)s1 + [H]	487
methylsulfonyl	CS(=O)(=O)c1ccc(C(F)(F)F)s1	CS(=O)(=O)c1[c]cc(C(F)(F)F)s1 + [H]	493
carboxy	O=C(O)c1ccc(C(F)(F)F)s1	O=C(O)c1[c]cc(C(F)(F)F)s1 + [H]	492
acetyl	CC(=O)c1ccc(C(F)(F)F)s1	CC(=O)c1[c]cc(C(F)(F)F)s1 + [H]	485
phenyl	FC(F)(F)c1ccc(-c2ccccc2)s1	FC(F)(F)c1c[c]c(-c2ccccc2)s1 + [H]	485

substituent	molecule	product	bond dissociation enthalpy (kJ/mol)
isopropyl	CC(C)C1CCN(S(C)(=O)=O)C(=O)C1	CC(C)C1[CH]CN(S(C)(=O)=O)C(=O)C1 + [H]	415
phenyl	CS(=O)(=O)N1CCC(c2ccccc2)CC1=O	CS(=O)(=O)N1C[CH]C(c2ccccc2)CC1=O + [H]	421
methyl	CC1CCN(S(C)(=O)=O)C(=O)C1	CC1[CH]CN(S(C)(=O)=O)C(=O)C1 + [H]	417
ethynyl	C#CC1CCN(S(C)(=O)=O)C(=O)C1	C#CC1[CH]CN(S(C)(=O)=O)C(=O)C1 + [H]	424
ethyl	CCC1CCN(S(C)(=O)=O)C(=O)C1	CCC1[CH]CN(S(C)(=O)=O)C(=O)C1 + [H]	416
methoxy	COC1CCN(S(C)(=O)=O)C(=O)C1	COC1[CH]CN(S(C)(=O)=O)C(=O)C1 + [H]	421
benzyl	CS(=O)(=O)N1CCC(Cc2ccccc2)CC1=O	CS(=O)(=O)N1C[CH]C(Cc2ccccc2)CC1=O + [H]	414
amino	CS(=O)(=O)N1CCC(N)CC1=O	CS(=O)(=O)N1C[CH]C(N)CC1=O + [H]	423
methylsulfonyl	CS(=O)(=O)C1CCN(S(C)(=O)=O)C(=O)C1	CS(=O)(=O)C1[CH]CN(S(C)(=O)=O)C(=O)C1 + [H]	414
bromo	CS(=O)(=O)N1CCC(Br)CC1=O	CS(=O)(=O)N1C[CH]C(Br)CC1=O + [H]	407
carboxy	CS(=O)(=O)N1CCC(C(=O)O)CC1=O	CS(=O)(=O)N1C[CH]C(C(=O)O)CC1=O + [H]	420
hydroxy	CS(=O)(=O)N1CCC(O)CC1=O	CS(=O)(=O)N1C[CH]C(O)CC1=O + [H]	426
acetoxy	CC(=O)OC1CCN(S(C)(=O)=O)C(=O)C1	CC(=O)OC1[CH]CN(S(C)(=O)=O)C(=O)C1 + [H]	419
methylthio	CSC1CCN(S(C)(=O)=O)C(=O)C1	CSC1[CH]CN(S(C)(=O)=O)C(=O)C1 + [H]	415
chloro	CS(=O)(=O)N1CCC(Cl)CC1=O	CS(=O)(=O)N1C[CH]C(Cl)CC1=O + [H]	415
formyl	CS(=O)(=O)N1CCC(C=O)CC1=O	CS(=O)(=O)N1C[CH]C(C=O)CC1=O + [H]	416
fluoro	CS(=O)(=O)N1CCC(F)CC1=O	CS(=O)(=O)N1C[CH]C(F)CC1=O + [H]	422
carbamoyl	CS(=O)(=O)N1CCC(C(N)=O)CC1=O	CS(=O)(=O)N1C[CH]C(C(N)=O)CC1=O + [H]	414
nitro	CS(=O)(=O)N1CCC([N+](=O)[O-])CC1=O	CS(=O)(=O)N1C[CH]C([N+](=O)[O-])CC1=O + [H]	421
H	CS(=O)(=O)N1CCCCC1=O	CS(=O)(=O)N1C[CH]CCC1=O + [H]	414
acetyl	CC(=O)C1CCN(S(C)(=O)=O)C(=O)C1	CC(=O)C1[CH]CN(S(C)(=O)=O)C(=O)C1 + [H]	412
cyano	CS(=O)(=O)N1CCC(C#N)CC1=O	CS(=O)(=O)N1C[CH]C(C#N)CC1=O + [H]	423
aminomethyl	CS(=O)(=O)N1CCC(CN)CC1=O	CS(=O)(=O)N1C[CH]C(CN)CC1=O + [H]	413
dimethylamino	CN(C)C1CCN(S(C)(=O)=O)C(=O)C1	CN(C)C1[CH]CN(S(C)(=O)=O)C(=O)C1 + [H]	419
vinyl	C=CC1CCN(S(C)(=O)=O)C(=O)C1	C=CC1[CH]CN(S(C)(=O)=O)C(=O)C1 + [H]	419
cyclopropyl	CS(=O)(=O)N1CCC(C2CC2)CC1=O	CS(=O)(=O)N1C[CH]C(C2CC2)CC1=O + [H]	416
trifluoromethyl	CS(=O)(=O)N1CCC(C(F)(F)F)CC1=O	CS(=O)(=O)N1C[CH]C(C(F)(F)F)CC1=O + [H]	419
hydroxymethyl	CS(=O)(=O)N1CCC(CO)CC1=O	CS(=O)(=O)N1C[CH]C(CO)CC1=O + [H]	417
tert-butyl	CC(C)(C)C1CCN(S(C)(=O)=O)C(=O)C1	CC(C)(C)C1[CH]CN(S(C)(=O)=O)C(=O)C1 + [H]	413
methoxycarbonyl	COC(=O)C1CCN(S(C)(=O)=O)C(=O)C1	COC(=O)C1[CH]CN(S(C)(=O)=O)C(=O)C1 + [H]	420
acetamido	CC(=O)NC1CCN(S(C)(=O)=O)C(=O)C1	CC(=O)NC1[CH]CN(S(C)(=O)=O)C(=O)C1 + [H]	420
mercapto	CS(=O)(=O)N1CCC(S)CC1=O	CS(=O)(=O)N1C[CH]C(S)CC1=O + [H]	415

### Hydrolysis of the C(=O)-N bond with O

substituent	molecule	product	reaction enthalpy (kJ/mol)
tert-butyl	CC(C)(C)c1cccc(C(=O)NCC#N)c1	CC(C)(C)c1cccc(C(=O)O)c1 + N#CCN	10
formyl	N#CCNC(=O)c1cccc(C=O)c1	N#CCN + O=Cc1cccc(C(=O)O)c1	11
cyclopropyl	N#CCNC(=O)c1cccc(C2CC2)c1	N#CCN + O=C(O)c1cccc(C2CC2)c1	10
carboxy	N#CCNC(=O)c1cccc(C(=O)O)c1	N#CCN + O=C(O)c1cccc(C(=O)O)c1	12
isopropyl	CC(C)c1cccc(C(=O)NCC#N)c1	CC(C)c1cccc(C(=O)O)c1 + N#CCN	10
phenyl	N#CCNC(=O)c1cccc(-c2ccccc2)c1	N#CCN + O=C(O)c1cccc(-c2ccccc2)c1	10
dimethylamino	CN(C)c1cccc(C(=O)NCC#N)c1	CN(C)c1cccc(C(=O)O)c1 + N#CCN	12
ethynyl	C#Cc1cccc(C(=O)NCC#N)c1	C#Cc1cccc(C(=O)O)c1 + N#CCN	10
fluoro	N#CCNC(=O)c1cccc(F)c1	N#CCN + O=C(O)c1cccc(F)c1	10
aminomethyl	N#CCNC(=O)c1cccc(CN)c1	N#CCN + NCc1cccc(C(=O)O)c1	12
cyano	N#CCNC(=O)c1cccc(C#N)c1	N#CCN + N#Cc1cccc(C(=O)O)c1	9
nitro	N#CCNC(=O)c1cccc([N+](=O)[O-])c1	N#CCN + O=C(O)c1cccc([N+](=O)[O-])c1	10
methoxy	COc1cccc(C(=O)NCC#N)c1	COc1cccc(C(=O)O)c1 + N#CCN	11
amino	N#CCNC(=O)c1cccc(N)c1	N#CCN + Nc1cccc(C(=O)O)c1	12
methylthio	CSc1cccc(C(=O)NCC#N)c1	CSc1cccc(C(=O)O)c1 + N#CCN	11
methyl	Cc1cccc(C(=O)NCC#N)c1	Cc1cccc(C(=O)O)c1 + N#CCN	10
vinyl	C=Cc1cccc(C(=O)NCC#N)c1	C=Cc1cccc(C(=O)O)c1 + N#CCN	10
hydroxymethyl	N#CCNC(=O)c1cccc(CO)c1	N#CCN + O=C(O)c1cccc(CO)c1	11
methoxycarbonyl	COC(=O)c1cccc(C(=O)NCC#N)c1	COC(=O)c1cccc(C(=O)O)c1 + N#CCN	12
trifluoromethyl	N#CCNC(=O)c1cccc(C(F)(F)F)c1	N#CCN + O=C(O)c1cccc(C(F)(F)F)c1	10
acetoxy	CC(=O)Oc1cccc(C(=O)NCC#N)c1	CC(=O)Oc1cccc(C(=O)O)c1 + N#CCN	13
ethyl	CCc1cccc(C(=O)NCC#N)c1	CCc1cccc(C(=O)O)c1 + N#CCN	10
chloro	N#CCNC(=O)c1cccc(Cl)c1	N#CCN + O=C(O)c1cccc(Cl)c1	10
hydroxy	N#CCNC(=O)c1cccc(O)c1	N#CCN + O=C(O)c1cccc(O)c1	11
mercapto	N#CCNC(=O)c1cccc(S)c1	N#CCN + O=C(O)c1cccc(S)c1	10
acetyl	CC(=O)c1cccc(C(=O)NCC#N)c1	CC(=O)c1cccc(C(=O)O)c1 + N#CCN	11
bromo	N#CCNC(=O)c1cccc(Br)c1	N#CCN + O=C(O)c1cccc(Br)c1	10
H	N#CCNC(=O)c1ccccc1	N#CCN + O=C(O)c1ccccc1	10
methylsulfonyl	CS(=O)(=O)c1cccc(C(=O)NCC#N)c1	CS(=O)(=O)c1cccc(C(=O)O)c1 + N#CCN	12